Computed acidities of CN(C)c1ccc2ccc(O)cc2n1 (gas phase, 298.15 K, machine-learned potential, ±0.6 kcal/mol)

| ion formed | atom | deprotonation enthalpy (kcal/mol) |
| --- | --- | --- |
| CN(C)c1ccc2ccc([O-])cc2n1 | O | 343.7 |